Calculated forces (±0.009 eV/Å), one bond to hydrogen stretched or pressed. Atoms in the order of the SMILES, hydrogens last

| molecule | bond | relaxed length (Å) | length (Å) | force on H, away from its neighbour (eV/Å) | energy above the relaxed shape (eV) |
| --- | --- | --- | --- | --- | --- |
| Cc1ccc(/C=C(/O)CC(C)C)cc1 | C11–H25 | 1.090 | 1.004 | 3.677 | 0.146 |
| C=C(C)CC(=O)/C=C/C#CC | C1–H13 | 1.082 | 0.996 | 3.878 | 0.154 |